Electron affinities of radicals, calculated (gas phase, 298.15 K, from a machine-learned potential, ±0.02 eV)

radical: anion; electron affinity (eV)
- [C]#CC=C(C)CC=C: [C-]#CC=C(C)CC=C; 2.991
- CCc1coc(C[NH])n1: CCc1coc(C[NH-])n1; 1.067
- CN1CC[C](C#N)C1: CN1CC[C-](C#N)C1; 1.248
- [NH]C(=O)CSCCl: [NH-]C(=O)CSCCl; 3.349
- NC(=O)[CH]SCCl: NC(=O)[CH-]SCCl; 2.163